## Bond lengths and angles, computed (isolated molecules, atoms numbered as in the SMILES, hydrogens last)

### O/N=C\C1CCN([C@H](O)n2ncnn2)CC1

| bond | length (Å) |
| --- | --- |
| O1-N2 | 1.406 |
| N2=C3 | 1.276 |
| C3-C4 | 1.496 |
| C4-C5 | 1.532 |
| C5-C6 | 1.519 |
| C6-N7 | 1.462 |
| N7-C8 | 1.428 |
| C8-O9 | 1.395 |
| C8-N10 | 1.472 |
| N10:N11 | 1.319 |
| N11:C12 | 1.327 |
| C12:N13 | 1.348 |
| N13:N14 | 1.311 |
| N7-C15 | 1.462 |
| C15-C16 | 1.519 |
| C16-C4 | 1.526 |
| N14:N10 | 1.319 |
| O1-H17 | 0.959 |
| C3-H18 | 1.085 |
| C4-H19 | 1.093 |
| C5-H20 | 1.089 |
| C5-H21 | 1.092 |
| C6-H22 | 1.089 |
| C6-H23 | 1.100 |
| C8-H24 | 1.087 |
| O9-H25 | 0.964 |
| C12-H26 | 1.074 |
| C15-H27 | 1.099 |
| C15-H28 | 1.091 |
| C16-H29 | 1.093 |
| C16-H30 | 1.091 |

| angle | value (degrees) |
| --- | --- |
| O1-N2-C3 | 111.0 |
| N2-C3-C4 | 126.8 |
| C3-C4-C5 | 110.8 |
| C3-C4-C16 | 111.3 |
| C5-C4-C16 | 109.5 |
| C4-C5-C6 | 110.4 |
| C5-C6-N7 | 109.8 |
| C6-N7-C8 | 114.4 |
| C6-N7-C15 | 111.3 |
| C8-N7-C15 | 111.3 |
| N7-C8-O9 | 116.9 |
| N7-C8-N10 | 109.0 |
| O9-C8-N10 | 108.2 |
| C8-N10-N11 | 123.6 |

### O/N=C/[C@H]1CCN1

| bond | length (Å) |
| --- | --- |
| O1-N2 | 1.401 |
| N2=C3 | 1.273 |
| C3-C4 | 1.484 |
| C4-C5 | 1.545 |
| C5-C6 | 1.538 |
| C6-N7 | 1.481 |
| N7-C4 | 1.482 |
| O1-H8 | 0.959 |
| C3-H9 | 1.087 |
| C4-H10 | 1.093 |
| C5-H11 | 1.085 |
| C5-H12 | 1.088 |
| C6-H13 | 1.093 |
| C6-H14 | 1.088 |
| N7-H15 | 1.011 |

| angle | value (degrees) |
| --- | --- |
| O1-N2-C3 | 110.8 |
| N2-C3-C4 | 119.2 |
| C3-C4-C5 | 118.4 |
| C3-C4-N7 | 114.4 |
| C5-C4-N7 | 88.1 |
| C4-C5-C6 | 85.9 |
| C5-C6-N7 | 88.3 |
| C6-N7-C4 | 90.3 |